Calculated geometry and vibrations (gas phase, Å, at the energy minimum)

**O=C(Nc1nnns1)N[C@@H]1CC[C@H]2SCCC[C@@H]2SC1, C11H17N5OS3**

Frequencies (harmonic, cm-1): 19, 32, 34, 58, 82, 89, 102, 138, 165, 171, 202, 247, 263, 268, 280, 301, 309, 316, 339, 360, 365, 398, 400, 437, 459, 470, 499, 537, 589, 613, 664, 698, 712, 726, 743, 767, 780, 782, 799, 823, 849, 859, 882, 913, 932, 943, 981, 1005, 1017, 1049, 1060, 1076, 1093, 1106, 1121, 1128, 1136, 1157, 1184, 1203, 1213, 1230, 1251, 1269, 1281, 1284, 1288, 1314, 1322, 1325, 1340, 1360, 1370, 1377, 1385, 1394, 1396, 1411, 1446, 1460, 1470, 1484, 1484, 1493, 1496, 1553, 1568, 1755, 2995, 3016, 3018, 3032, 3036, 3041, 3045, 3053, 3067, 3080, 3081, 3090, 3092, 3107, 3116, 3626, 3638
Zero-point energy: 184.2 kcal/mol
Entropy at 298.15 K (vibrations below 60 cm^-1 counted as 60): 596.2 J/(mol K)
Rotational constants (GHz): 0.891, 0.088, 0.084

37
O=C(Nc1nnns1)N[C@@H]1CC[C@H]2SCCC[C@@H]2SC1 C11H17N5OS3
N 5.32 5.42 1.88
H -1.86 -0.21 -2.74
H 1.54 -0.13 1.17
S 5.26 3.03 1.27
N 6.07 4.39 1.85
H -0.22 1.43 -2.37
C 3.86 3.99 1.08
N 4.05 5.23 1.45
H -0.22 -0.04 1.14
H -4.21 -1.88 0.75
S 0.73 -2.01 0.09
H -2.92 -4.48 -0.22
C 2.43 2.27 0.21
H -1.80 -2.35 1.67
C -4.02 -2.65 0.00
C 0.79 0.67 -0.66
H -0.38 -1.12 -2.48
H -1.04 -3.88 1.28
C -1.81 -1.27 -0.86
H -0.90 -3.18 -1.12
C -1.00 -2.44 -0.32
C -1.69 -3.10 0.88
O 3.32 1.44 0.25
H -3.48 -4.16 1.42
H -1.22 1.37 -0.92
C -0.47 0.81 -1.50
H -2.04 -0.59 -0.04
N 2.64 3.57 0.62
C -3.05 -3.70 0.53
C -1.12 -0.48 -1.98
H -4.97 -3.10 -0.27
H 0.46 2.71 -0.15
C 0.66 -0.27 0.54
H 1.60 0.28 -1.28
N 1.17 2.01 -0.23
S -3.41 -1.86 -1.50
H 1.94 4.28 0.54

**O=C(Nc1nnns1)N[C@@H]1CC[C@H]2SCCC[C@H]2SC1, C11H17N5OS3**

Frequencies (harmonic, cm-1): 10, 18, 41, 53, 84, 101, 107, 159, 186, 191, 227, 246, 267, 278, 289, 302, 312, 328, 356, 378, 405, 414, 450, 475, 507, 548, 572, 577, 610, 624, 661, 665, 689, 707, 728, 740, 759, 769, 839, 842, 855, 864, 873, 911, 918, 943, 958, 966, 984, 1027, 1036, 1065, 1090, 1103, 1117, 1134, 1156, 1171, 1189, 1206, 1215, 1235, 1246, 1266, 1274, 1286, 1289, 1297, 1325, 1330, 1351, 1352, 1367, 1383, 1386, 1395, 1404, 1408, 1474, 1477, 1480, 1483, 1485, 1491, 1506, 1542, 1592, 1784, 3029, 3033, 3037, 3045, 3048, 3050, 3062, 3065, 3072, 3075, 3083, 3087, 3107, 3114, 3126, 3508, 3636
Zero-point energy: 185.0 kcal/mol
Entropy at 298.15 K (vibrations below 60 cm^-1 counted as 60): 584.6 J/(mol K)
Rotational constants (GHz): 0.448, 0.148, 0.119

37
O=C(Nc1nnns1)N[C@@H]1CC[C@H]2SCCC[C@H]2SC1 C11H17N5OS3
H -1.66 -0.94 3.83
C -1.53 -0.49 1.74
H 1.26 0.59 2.01
H 2.41 0.48 0.69
C -0.79 -0.91 0.46
H -2.68 -2.86 2.65
H -1.33 -3.38 3.66
C 1.35 0.50 0.93
H 1.15 -1.62 1.10
H 1.32 2.61 0.69
C -1.17 -1.35 2.95
N 1.66 -0.11 -5.64
H -2.59 -0.61 1.53
C 1.21 1.58 -3.98
H -0.10 -1.29 3.13
C -0.74 2.02 0.68
S -1.34 -2.59 0.01
H -0.89 3.09 0.81
H 0.82 3.57 -3.73
O 0.52 3.94 -1.42
H 1.12 0.85 -1.60
C 0.75 1.76 0.32
H -1.29 -4.47 1.41
C -1.60 -2.81 2.76
H -1.18 -0.32 -0.37
N 0.94 2.69 -3.26
N 0.91 1.72 -1.13
C 0.74 -0.83 0.47
H -1.38 1.70 -0.14
S 1.37 1.56 -5.69
N 1.38 0.37 -3.48
C 0.77 2.83 -1.85
S -1.29 1.27 2.22
H 0.15 -3.50 1.68
H 1.06 -1.07 -0.55
N 1.63 -0.54 -4.44
C -0.94 -3.45 1.55